**Calculated vibrations of CC(=O)O[C@H]1CCN(C(=O)O)C(=O)C1, C8H11NO5 (isolated molecules, harmonic)**

Frequencies (harmonic, cm-1): 34, 47, 59, 77, 108, 112, 184, 214, 261, 290, 322, 375, 410, 441, 485, 519, 578, 598, 606, 617, 660, 726, 753, 791, 857, 888, 910, 923, 967, 987, 1018, 1044, 1070, 1074, 1100, 1133, 1187, 1201, 1243, 1265, 1276, 1290, 1349, 1362, 1385, 1394, 1402, 1416, 1450, 1467, 1480, 1487, 1494, 1522, 1536, 1698, 1804, 1851, 3055, 3066, 3066, 3077, 3108, 3127, 3131, 3141, 3149, 3184, 3215
Zero-point energy: 124.5 kcal/mol
Entropy at 298.15 K (vibrations below 60 cm^-1 counted as 60): 480.3 J/(mol K)
Rotational constants (GHz): 1.289, 0.416, 0.385